## Geometry and vibrations, computed (isolated molecules, Å, at the energy minimum)

### FC(F)(F)C1CCN(Br)CC1, C6H9BrF3N

Vibrational wavenumbers, cm⁻¹: 61, 71, 136, 180, 215, 235, 264, 299, 396, 402, 421, 466, 474, 565, 578, 668, 719, 826, 836, 881, 933, 955, 1013, 1041, 1052, 1116, 1130, 1157, 1183, 1187, 1227, 1278, 1289, 1305, 1317, 1333, 1369, 1370, 1390, 1404, 1433, 1485, 1501, 1503, 1517, 2973, 2974, 3046, 3060, 3062, 3112, 3114, 3115, 3117
Zero-point energy: 405.3 kJ/mol
Entropy at 298.15 K (vibrations below 60 cm^-1 counted as 60): 426.9 J/(mol K)
Rotational constants (GHz): 2.564, 0.298, 0.283

20
FC(F)(F)C1CCN(Br)CC1 C6H9BrF3N
C -0.3888 0.3876 2.2789
H -0.2592 1.3221 -1.7858
F -1.0361 -0.7421 2.5933
H 1.8789 -0.6300 1.0560
H 0.5215 1.3888 0.6914
F -1.1972 1.4058 2.6024
C 1.3051 -0.6645 -1.0072
H -1.6576 0.3149 -2.1943
C -1.2184 0.3909 -0.0833
F 0.6797 0.4645 3.0834
H 1.8372 0.2656 -1.2500
N 0.0628 -0.7785 -1.7767
H 1.9467 -1.5021 -1.2702
C 0.9604 -0.7047 0.4746
C 0.0067 0.4332 0.8246
H -1.7931 -0.5134 0.1205
H -1.8633 1.2499 0.0992
H 0.4898 -1.6608 0.7063
C -0.7897 0.3908 -1.5434
Br 0.5146 -0.8183 -3.6196

### NC(=O)/C=C/[C@@H](Cl)C=O, C5H6ClNO2

Vibrational wavenumbers, cm⁻¹: 37, 55, 105, 129, 132, 149, 222, 293, 355, 419, 468, 534, 567, 652, 717, 795, 870, 941, 963, 996, 1062, 1078, 1096, 1221, 1244, 1287, 1313, 1396, 1399, 1629, 1708, 1767, 1787, 2968, 3113, 3163, 3189, 3614, 3756
Zero-point energy: 282.3 kJ/mol
Entropy at 298.15 K (vibrations below 60 cm^-1 counted as 60): 422.7 J/(mol K)
Rotational constants (GHz): 2.226, 0.697, 0.554

15
NC(=O)/C=C/[C@@H](Cl)C=O C5H6ClNO2
C 0.0206 0.6032 -0.3488
H -0.0343 1.9385 2.2426
O 1.8598 -1.2372 -1.4015
H -0.2221 -3.2645 -0.1625
O 0.3897 3.5171 1.0515
H 1.2386 -3.6220 -1.0206
N 0.6098 -2.9502 -0.6214
C -0.1363 -0.7108 -0.2113
H -0.9900 -1.1211 0.3114
H 0.8920 0.9637 -0.8857
H -1.1709 2.3632 -0.5784
C -0.1095 2.4462 1.2670
C 0.8757 -1.6309 -0.8058
Cl -2.3520 1.0374 0.9621
C -0.8710 1.6674 0.2016

### NC(=O)/C=C\[C@@H](Cl)C=O, C5H6ClNO2

Vibrational wavenumbers, cm⁻¹: 27, 44, 92, 139, 194, 259, 270, 300, 343, 359, 512, 548, 612, 672, 755, 801, 822, 893, 901, 989, 1008, 1086, 1118, 1194, 1249, 1305, 1328, 1405, 1460, 1631, 1687, 1750, 1792, 2974, 3135, 3173, 3197, 3608, 3746
Zero-point energy: 283.4 kJ/mol
Entropy at 298.15 K (vibrations below 60 cm^-1 counted as 60): 412.3 J/(mol K)
Rotational constants (GHz): 2.676, 0.793, 0.714

15
NC(=O)/C=C\[C@@H](Cl)C=O C5H6ClNO2
H -0.8201 -2.2871 2.4335
O -1.8307 0.8023 -1.3189
O -0.5578 0.0247 1.5777
H -1.5337 2.6489 -0.5668
C 0.3527 1.4952 -0.5611
N -0.2183 -2.2069 1.6343
C 0.8874 0.1471 -0.9170
C -1.1400 1.6556 -0.8340
H 0.0357 -3.0380 1.1365
Cl 1.1564 2.7727 -1.5338
H 0.5299 1.7419 0.4809
C 0.6865 -0.9610 -0.1987
H 1.0997 -1.8956 -0.5551
C -0.0888 -0.9793 1.0658
H 1.4412 0.0793 -1.8432

### O=C(O)c1cc(C(F)(F)F)cnc1C(F)(F)CCO, C10H8F5NO3

Vibrational wavenumbers, cm⁻¹: 4, 30, 55, 60, 100, 114, 121, 151, 154, 190, 202, 238, 257, 282, 315, 343, 356, 397, 424, 449, 476, 480, 497, 526, 558, 584, 608, 623, 641, 648, 675, 710, 752, 789, 806, 871, 904, 939, 953, 975, 1000, 1084, 1101, 1119, 1127, 1139, 1192, 1192, 1206, 1222, 1227, 1252, 1280, 1302, 1346, 1357, 1394, 1398, 1417, 1442, 1456, 1465, 1504, 1510, 1617, 1658, 1806, 3010, 3065, 3098, 3125, 3193, 3212, 3754, 3800
Zero-point energy: 480.4 kJ/mol
Entropy at 298.15 K (vibrations below 60 cm^-1 counted as 60): 557.2 J/(mol K)
Rotational constants (GHz): 0.641, 0.225, 0.201

27
O=C(O)c1cc(C(F)(F)F)cnc1C(F)(F)CCO C10H8F5NO3
C 0.9060 0.9415 1.4877
H -0.0724 -1.4794 -3.6160
H -2.3428 -1.5845 -2.5253
F -2.3921 0.4867 -0.9826
F 2.5608 1.0263 3.6888
H 1.2919 1.9101 1.7715
C 0.8704 -1.4381 1.6676
O -0.8354 3.0562 0.6391
H 1.2428 -2.3630 2.0873
C -0.3814 -0.7600 -2.8596
N -0.1039 -1.5423 0.7718
C -0.5880 -0.4296 0.2185
F 2.3112 -1.0863 4.0450
C -0.4623 2.0907 -0.2090
C -1.7687 -0.6923 -0.7061
C 2.4884 -0.1661 3.0947
C -1.4171 -1.4368 -1.9698
H -0.8309 1.1178 -2.9559
H -1.0132 3.8432 0.1062
F -2.6736 -1.4242 -0.0008
F 3.6795 -0.4037 2.5329
H 0.5101 -0.5013 -2.2780
H -1.0426 -2.4095 -1.6490
O -0.8779 0.3625 -3.5498
C -0.0838 0.8395 0.5124
O -0.3632 2.2559 -1.3970
C 1.3881 -0.2132 2.0755

### CN(c1ccc(C=O)c(NN)c1)c1nc(C#N)n[nH]1, C11H11N7O

Vibrational wavenumbers, cm⁻¹: 13, 24, 46, 64, 98, 118, 135, 145, 178, 206, 220, 240, 243, 270, 297, 310, 318, 359, 407, 436, 466, 478, 522, 541, 554, 590, 598, 620, 629, 674, 702, 719, 750, 757, 808, 824, 845, 911, 945, 962, 986, 1020, 1023, 1061, 1105, 1142, 1158, 1161, 1171, 1188, 1235, 1270, 1297, 1327, 1330, 1363, 1373, 1396, 1424, 1456, 1458, 1467, 1501, 1507, 1522, 1530, 1565, 1620, 1627, 1666, 1704, 1710, 2304, 2954, 3038, 3129, 3174, 3176, 3226, 3227, 3490, 3521, 3576, 3665
Zero-point energy: 597.4 kJ/mol
Entropy at 298.15 K (vibrations below 60 cm^-1 counted as 60): 556.9 J/(mol K)
Rotational constants (GHz): 0.875, 0.187, 0.160

30
CN(c1ccc(C=O)c(NN)c1)c1nc(C#N)n[nH]1 C11H11N7O
C -4.6526 0.1168 3.1198
H 3.0875 -2.0989 -1.0097
H -0.6566 1.0549 1.6400
H 1.2312 3.9397 -0.2932
N -1.5293 0.5644 1.7139
H -1.3551 -2.7894 -1.2494
H 2.8307 2.4961 -1.4272
C 1.6094 0.9614 -0.9014
C 2.6204 -0.0186 -1.0831
H -0.4591 1.2856 -0.4839
C 0.3232 0.5449 -0.5289
C -1.9562 -0.5193 1.0278
N 0.9055 3.2398 -0.9461
H -1.3856 -3.2795 0.4616
C 1.0466 -1.7734 -0.4825
C 2.3043 -1.3637 -0.8725
N 1.8983 2.2683 -1.1092
C 3.9707 0.3170 -1.4956
H 4.6492 -0.5467 -1.5947
N -2.4741 0.9689 2.5988
N -3.1671 -0.8603 1.4373
O 4.3856 1.4433 -1.7328
N -5.6504 0.1381 3.7039
C -3.4240 0.0801 2.3876
H 0.7256 3.6925 -1.8329
C -1.7209 -2.5324 -0.2598
H -2.8050 -2.5164 -0.2626
N -1.2419 -1.1973 0.0786
H 0.8395 -2.8158 -0.3010
C 0.0505 -0.8001 -0.3027

### C[Si](C)(C)c1cccc2c(NO)ccc([Si](C)(C)C)c12, C16H25NOSi2

Vibrational wavenumbers, cm⁻¹: 40, 50, 66, 89, 102, 107, 114, 139, 157, 158, 168, 173, 190, 196, 198, 209, 213, 220, 226, 237, 247, 259, 282, 284, 298, 302, 306, 326, 354, 367, 404, 472, 477, 516, 526, 577, 615, 627, 638, 668, 685, 686, 694, 696, 697, 706, 712, 749, 764, 767, 773, 781, 785, 802, 826, 848, 850, 861, 862, 865, 867, 875, 892, 922, 960, 970, 985, 1044, 1089, 1111, 1147, 1189, 1218, 1239, 1271, 1286, 1286, 1289, 1290, 1294, 1300, 1330, 1357, 1374, 1389, 1430, 1449, 1457, 1458, 1460, 1464, 1465, 1470, 1470, 1471, 1477, 1479, 1487, 1491, 1496, 1541, 1596, 1633, 1646, 3023, 3023, 3025, 3026, 3027, 3028, 3093, 3094, 3100, 3100, 3101, 3101, 3117, 3118, 3141, 3143, 3163, 3174, 3177, 3178, 3190, 3205, 3232, 3516, 3828
Zero-point energy: 977.0 kJ/mol
Entropy at 298.15 K (vibrations below 60 cm^-1 counted as 60): 668.2 J/(mol K)
Rotational constants (GHz): 0.378, 0.244, 0.174

45
C[Si](C)(C)c1cccc2c(NO)ccc([Si](C)(C)C)c12 C16H25NOSi2
Si 1.9473 -1.0006 0.3324
H -3.4573 -0.5259 0.6965
H 0.6286 6.1552 0.4373
C 1.0193 0.6169 0.0252
C 1.1507 -1.8551 1.7957
C -0.9932 -3.2310 -0.4092
H 3.6851 0.1509 1.7097
H 1.3470 -2.5280 -1.6211
N -0.2409 4.5723 0.9667
H 2.1619 3.8503 0.0274
C -1.4185 -0.1023 0.2143
C 1.4580 3.0404 0.1284
O 0.8446 5.4817 1.0862
C -0.7397 2.2042 0.7223
H -3.3217 -2.4530 -2.3683
H -0.6712 4.5598 1.8828
Si -1.4894 -1.5330 -1.0293
H -0.4993 -1.8127 -3.2885
H -1.2069 -3.9548 -1.1998
C 3.6852 -0.5654 0.8879
H -2.3233 3.4644 1.5037
H 1.5588 -2.8580 1.9355
C -3.2837 -1.7548 -1.5288
H -3.8987 -2.1750 -0.7322
H -3.7358 -0.8170 -1.8520
C -2.0412 2.4614 1.2178
H 1.3799 -1.2750 2.6920
H -3.9493 1.6473 1.7098
H -1.6181 -3.4919 0.4477
H 2.8540 -2.9616 -0.8163
H 0.0432 -3.3523 -0.1131
H 0.0684 -1.9313 1.7229
H -1.2034 -0.2116 -3.0611
H 2.9051 1.5519 -0.3179
C -2.9646 1.4563 1.3068
H 4.1725 -1.4787 1.2374
C 0.2020 3.2757 0.6138
C 1.8573 1.7101 -0.0988
C -2.6582 0.2007 0.7567
C -0.3701 0.8833 0.3184
H 2.7989 -1.5752 -1.8989
H 0.3854 -0.5671 -2.3968
C -0.6004 -0.9862 -2.5823
C 2.2327 -2.1237 -1.1429
H 4.2990 -0.1614 0.0819